# Electron affinities of radicals (calculated, isolated molecules, 298.15 K, from a machine-learned potential, ±2 kJ/mol)

| radical | anion | electron affinity (kJ/mol) |
| --- | --- | --- |
| [C]#CCc1cc[nH]c(=O)c1 | [C-]#CCc1cc[nH]c(=O)c1 | 320.9 |
| C#CCC1=CC(=O)[N]C=C1 | C#CCc1cc[n-]c(=O)c1 | 269.9 |
| [C]#Cc1cc[nH]c(=O)c1 | [C-]#Cc1cc[nH]c(=O)c1 | 354.2 |
| C#CC1=CC(=O)[N]C=C1 | C#Cc1cc[n-]c(=O)c1 | 285.1 |
| C=C(C)C1=CC(=O)[N]C=C1 | C=C(C)c1cc[n-]c(=O)c1 | 267.0 |
| C=CCC1=CC(=O)[N]C=C1 | C=CCc1cc[n-]c(=O)c1 | 264.2 |